Conformers, calculated (gas phase, atoms numbered as in the SMILES, hydrogens last, machine-learned potential, ±0.4 kJ/mol):

C[C@H]1CCCCC[C@@H]1/C=N/O

| conformer | shape | ΔE (kJ/mol) |
| --- | --- | --- |
| 1 | C7-C8-C9-N10 120°; C9-N10-O11-H28 180° | 0.00 |
| 2 | C7-C8-C9-N10 -115°; C9-N10-O11-H28 180° | 1.46 |
| 3 | C7-C8-C9-N10 -117°; C9-N10-O11-H28 -180° | 3.42 |
| 4 | C7-C8-C9-N10 117°; C9-N10-O11-H28 180° | 3.63 |
| 5 | C7-C8-C9-N10 -108°; C9-N10-O11-H28 179° | 5.64 |

CC[C@]1(C=O)NC[C@H](Br)CO1

| conformer | shape | ΔE (kJ/mol) |
| --- | --- | --- |
| 1 | C1-C2-C3-C4 63°; C2-C3-C4-O5 -130°; C2 on C3 axial; C4 on C3 equatorial; Br9 on C8 equatorial | 0.00 |
| 2 | C1-C2-C3-C4 57°; C2-C3-C4-O5 100°; C2 on C3 equatorial; C4 on C3 axial; Br9 on C8 axial | 1.10 |
| 3 | C1-C2-C3-C4 -69°; C2-C3-C4-O5 -124°; C2 on C3 axial; C4 on C3 equatorial; Br9 on C8 equatorial | 4.14 |
| 4 | C1-C2-C3-C4 60°; C2-C3-C4-O5 -139°; hydrogen bond N6-H···O5 2.19 Å | 6.87 |
| 5 | C1-C2-C3-C4 71°; C2-C3-C4-O5 9°; C2 on C3 axial; C4 on C3 equatorial; Br9 on C8 equatorial | 8.10 |

CC(=O)NCO/C=C\N(C)C

| conformer | shape | ΔE (kJ/mol) |
| --- | --- | --- |
| 1 | C1-C2-N4-C5 173°; C2-N4-C5-O6 -85°; N4-C5-O6-C7 -66°; C5-O6-C7-C8 -1°; C7-C8-N9-C10 -100° | 0.00 |
| 2 | C1-C2-N4-C5 -19°; C2-N4-C5-O6 -72°; N4-C5-O6-C7 -73°; C5-O6-C7-C8 132°; C7-C8-N9-C10 -18° | 2.85 |
| 3 | C1-C2-N4-C5 -169°; C2-N4-C5-O6 88°; N4-C5-O6-C7 175°; C5-O6-C7-C8 57°; C7-C8-N9-C10 -176° | 7.39 |
| 4 | C1-C2-N4-C5 -16°; C2-N4-C5-O6 -74°; N4-C5-O6-C7 -176°; C5-O6-C7-C8 -150°; C7-C8-N9-C10 157° | 9.00 |
| 5 | C1-C2-N4-C5 16°; C2-N4-C5-O6 72°; N4-C5-O6-C7 -174°; C5-O6-C7-C8 -147°; C7-C8-N9-C10 -26° | 11.61 |

c1cnc2c(c1)C[C@H](NCc1ccc3ccccc3n1)CC2

| conformer | shape | ΔE (kJ/mol) |
| --- | --- | --- |
| 1 | C7-C8-N9-C10 53°; C8-N9-C10-C11 -93°; N9-C10-C11-C12 -48° | 0.00 |
| 2 | C7-C8-N9-C10 74°; C8-N9-C10-C11 64°; N9-C10-C11-C12 -135° | 7.88 |
| 3 | C7-C8-N9-C10 68°; C8-N9-C10-C11 160°; N9-C10-C11-C12 152° | 8.47 |
| 4 | C7-C8-N9-C10 64°; C8-N9-C10-C11 52°; N9-C10-C11-C12 70° | 8.55 |
| 5 | C7-C8-N9-C10 169°; C8-N9-C10-C11 -159°; N9-C10-C11-C12 -151° | 8.61 |

C#CCC(=O)COC(C)=O

| conformer | shape | ΔE (kJ/mol) |
| --- | --- | --- |
| 1 | C2-C3-C4-O5 -145°; C3-C4-C6-O7 167°; C4-C6-O7-C8 -69°; C6-O7-C8-C9 174° | 0.00 |
| 2 | C2-C3-C4-O5 130°; C3-C4-C6-O7 -29°; C4-C6-O7-C8 131°; C6-O7-C8-C9 -174° | 4.14 |
| 3 | C2-C3-C4-O5 15°; C3-C4-C6-O7 -164°; C4-C6-O7-C8 69°; C6-O7-C8-C9 -175° | 6.90 |
| 4 | C2-C3-C4-O5 7°; C3-C4-C6-O7 -2°; C4-C6-O7-C8 -82°; C6-O7-C8-C9 -177° | 8.77 |

18
C#CCC(=O)COC(C)=O conformer 1, 0.00 kJ/mol
C 0.0001 1.2667 3.6722
C 0.7162 0.9534 2.7556
C 1.5591 0.5462 1.6354
C 0.8466 -0.3331 0.6182
O 1.4189 -1.2235 0.0457
C -0.6095 0.0005 0.3487
O -1.0853 -0.6666 -0.8040
C -0.5515 -0.2074 -1.9589
C -0.9894 -1.0399 -3.1211
O 0.1815 0.7456 -2.0035
H -0.6216 1.5469 4.4858
H 1.8976 1.4313 1.0898
H 2.4417 0.0110 1.9790
H -0.7248 1.0806 0.2582
H -1.2154 -0.3484 1.1820
H -0.4835 -2.0022 -3.0628
H -0.7209 -0.5409 -4.0450
H -2.0599 -1.2203 -3.0754

18
C#CCC(=O)COC(C)=O conformer 2, 4.14 kJ/mol
C -0.4462 -2.3916 0.0796
C 0.0919 -1.6507 0.8624
C 0.6879 -0.7131 1.8094
C -0.1894 0.5124 2.0306
O -0.4764 0.8966 3.1370
C -0.7172 1.2330 0.8083
O 0.1865 1.0631 -0.2798
C -0.3555 0.6660 -1.4591
C 0.7225 0.3902 -2.4595
O -1.5354 0.5448 -1.6414
H -0.9198 -3.0501 -0.6054
H 1.6514 -0.3720 1.4252
H 0.8456 -1.1788 2.7794
H -1.6938 0.8250 0.5459
H -0.8193 2.2902 1.0396
H 1.4531 1.1949 -2.4623
H 0.2821 0.2675 -3.4421
H 1.2322 -0.5273 -2.1679

18
C#CCC(=O)COC(C)=O conformer 3, 6.90 kJ/mol
C -2.4543 3.1276 1.6046
C -1.5130 2.3783 1.5851
C -0.3787 1.4685 1.5631
C -0.5412 0.3041 0.5995
O -1.3685 0.2594 -0.2701
C 0.4557 -0.8218 0.8279
O 0.5233 -1.6943 -0.2823
C 1.0784 -1.1270 -1.3787
C 1.0244 -2.0544 -2.5498
O 1.5473 -0.0191 -1.3672
H -3.2849 3.7882 1.6099
H -0.1751 1.0798 2.5638
H 0.5272 1.9955 1.2496
H 0.1150 -1.4252 1.6683
H 1.4360 -0.4053 1.0589
H -0.0155 -2.2767 -2.7786
H 1.5042 -1.5869 -3.4015
H 1.5197 -2.9907 -2.3025

18
C#CCC(=O)COC(C)=O conformer 4, 8.77 kJ/mol
C 1.7309 3.4442 -1.2567
C 1.2065 2.4045 -0.9529
C 0.5726 1.1468 -0.5893
C 1.5584 0.0975 -0.1049
O 2.7270 0.3131 0.0857
C 1.0347 -1.3127 0.1227
O -0.3646 -1.4783 -0.1060
C -1.1646 -1.1042 0.9184
C -2.6016 -1.3811 0.6039
O -0.7434 -0.6027 1.9272
H 2.1999 4.3593 -1.5191
H -0.1544 1.3034 0.2119
H 0.0159 0.7328 -1.4324
H 1.5284 -1.9679 -0.5905
H 1.2978 -1.6094 1.1350
H -2.7317 -2.4341 0.3664
H -2.8960 -0.8062 -0.2723
H -3.2156 -1.1049 1.4529

FC(F)(F)OCC(=S)OC[C@H]1CO1

| conformer | shape | ΔE (kJ/mol) |
| --- | --- | --- |
| 1 | F1-C2-O5-C6 177°; C2-O5-C6-C7 -85°; O5-C6-C7-S8 154°; C6-C7-O9-C10 -179°; C7-O9-C10-C11 179° | 0.00 |
| 2 | F1-C2-O5-C6 66°; C2-O5-C6-C7 85°; O5-C6-C7-S8 -156°; C6-C7-O9-C10 179°; C7-O9-C10-C11 -178° | 0.97 |
| 3 | F1-C2-O5-C6 66°; C2-O5-C6-C7 86°; O5-C6-C7-S8 -159°; C6-C7-O9-C10 179°; C7-O9-C10-C11 179° | 1.42 |
| 4 | F1-C2-O5-C6 -176°; C2-O5-C6-C7 -160°; O5-C6-C7-S8 -143°; C6-C7-O9-C10 178°; C7-O9-C10-C11 177° | 4.50 |
| 5 | F1-C2-O5-C6 -56°; C2-O5-C6-C7 84°; O5-C6-C7-S8 -155°; C6-C7-O9-C10 -179°; C7-O9-C10-C11 -90° | 4.64 |